Calculated isomers (gas phase, 298.15 K)

C8H15NO2Si (±0.9 kJ/mol):

{"isomer": "C[Si](C)(C)/C=C/[C@H](C=O)C(N)=O", "enthalpy_above_the_lowest_of_these_kj_per_mol": 0}
{"isomer": "C[Si](C)(C)/C=C\\[C@H](C=O)C(N)=O", "enthalpy_above_the_lowest_of_these_kj_per_mol": 5}

C11H20Si (±2 kJ/mol):

{"isomer": "C#C[C@H]1CCCC[C@@H]1[Si](C)(C)C", "enthalpy_above_the_lowest_of_these_kj_per_mol": 0}
{"isomer": "C#CC[Si](C)(C)C1CCCCC1", "enthalpy_above_the_lowest_of_these_kj_per_mol": 3}
{"isomer": "C[Si](C)(C)/C=C/C=C/C1CCC1", "enthalpy_above_the_lowest_of_these_kj_per_mol": 20}
{"isomer": "C=C(/C=C/[Si](C)(C)C)C1CCC1", "enthalpy_above_the_lowest_of_these_kj_per_mol": 21}
{"isomer": "C[Si](C)(C)[C@H]1C[C@@H]1/C=C/C1CC1", "enthalpy_above_the_lowest_of_these_kj_per_mol": 68}
{"isomer": "C[Si](C)(C)C=C=CCC1CCC1", "enthalpy_above_the_lowest_of_these_kj_per_mol": 70}
{"isomer": "C[Si](C)(C)CC=C=CC1CCC1", "enthalpy_above_the_lowest_of_these_kj_per_mol": 82}
{"isomer": "C[Si](C)(C)[C@H]1CC[C@]23C[C@H]2C[C@@H]13", "enthalpy_above_the_lowest_of_these_kj_per_mol": 107}
{"isomer": "C=C[C@H]([SiH3])C[C@H](C=C)C1CCC1", "enthalpy_above_the_lowest_of_these_kj_per_mol": 172}